## Conformers (computed, gas phase, atoms numbered as in the SMILES, hydrogens last, ±0.004 eV)

### COC(=O)[C@@H]1CCC[C@@H](O)O1

conformer  shape                                                                                        energy above the lowest (eV)
1          C1-O2-C3-O4 1°; O2-C3-C5-C6 170°; C8-C9-O10-H23 -177°; C3 on C5 equatorial; O10 on C9 axial  0.000
2          C1-O2-C3-O4 -1°; O2-C3-C5-C6 96°; C8-C9-O10-H23 -177°; C3 on C5 equatorial; O10 on C9 axial  0.001
3          C1-O2-C3-O4 1°; O2-C3-C5-C6 158°; C8-C9-O10-H23 174°; C3 on C5 axial; O10 on C9 equatorial   0.040
4          C1-O2-C3-O4 0°; O2-C3-C5-C6 151°; C8-C9-O10-H23 63°; C3 on C5 axial; O10 on C9 equatorial    0.077
5          C1-O2-C3-O4 -1°; O2-C3-C5-C6 100°; C8-C9-O10-H23 33°; C3 on C5 equatorial; O10 on C9 axial   0.127

### C#CC1=CCC[C@@H]1C(N)=O

conformer  shape                                energy above the lowest (eV)
1          C6-C7-C8-N9 178°; C7-C8-N9-H18 18°   0.000
2          C6-C7-C8-N9 -94°; C7-C8-N9-H18 -17°  0.054